Torsional profiles, computed (gas phase, the rest relaxed at each angle, atoms numbered as in the SMILES, hydrogens last, from a machine-learned potential, ±0.4 kJ/mol)

ClCc1cccc(Cl)c1:

Cl1-C2-C3-C4 angle (degrees): torsional energy (kJ/mol)
0: 4.3
60: 1.0
120: 1.0
180: 4.3
240: 1.0
300: 1.0

C/C=C/C=C/C=C/F:

C4-C5-C6-C7 angle (degrees): torsional energy (kJ/mol)
0: 15.3
60: 15.7
120: 22.8
180: 0.0
240: 22.8
300: 15.7